**Proton affinities (computed, gas phase, 298.15 K, ±1.9 kJ/mol)**

**C#Cc1nc(N)co1**

ion formed: atom; proton affinity (kJ/mol)
C#Cc1[nH+]c(N)co1: N; 894.1

**C#Cc1nc(O)co1**

C#Cc1[nH+]c(O)co1: N; 871.3
C#Cc1nc([OH2+])co1: O; 697.6